Acidities (calculated, isolated molecules, 298.15 K, machine-learned potential, ±0.5 kcal/mol)

NCCC(CO)c1ccc(F)cc1:

ion formed: atom | deprotonation enthalpy (kcal/mol)
- NCCC(C[O-])c1ccc(F)cc1: O | 365.8

NCCC([SiH3])CO:

- NCCC([SiH3])C[O-]: O | 364.1